A relaxed molecule, calculated positions (Å). Atoms in the order of the SMILES, hydrogens last

CC=C=CCCl:

atom x y z
C1 1.401 1.847 -0.373
C2 1.400 0.381 -0.042
C3 0.371 -0.407 -0.215
C4 -0.668 -1.184 -0.384
C5 -1.684 -1.408 0.685
Cl6 -3.297 -0.803 0.172
H7 0.437 2.154 -0.769
H8 1.619 2.438 0.515
H9 2.170 2.070 -1.113
H10 2.312 -0.047 0.360
H11 -0.818 -1.696 -1.328
H12 -1.422 -0.880 1.595
H13 -1.822 -2.465 0.896